Computed acidities of CC(=O)C(O)C(F)(F)F (gas phase, 298.15 K, ±2 kJ/mol)

ion formed	atom	deprotonation enthalpy (kJ/mol)
[CH2-]C(=O)C(O)C(F)(F)F	C	1450.9
CC(=O)[C-](O)C(F)(F)F	C	1455.5
CC(=O)C([O-])C(F)(F)F	O	1474.5